Isomers, calculated (gas phase, 298.15 K)

C7H11NO2 (±0.009 eV):

{"isomer": "C=C(C)/C=N/CC(=O)OC", "delta_h_relative_to_the_lowest_isomer_listed_ev": 0.000}
{"isomer": "C=C(C)/C=N\\CC(=O)OC", "delta_h_relative_to_the_lowest_isomer_listed_ev": 0.267}

C12H22N6S (±0.013 eV):

{"isomer": "CN[C@H]1C[C@H](C)[C@H]2C[C@H](Nc3csnn3)[C@@H](NN)[C@@H]21", "delta_h_relative_to_the_lowest_isomer_listed_ev": 0.000}
{"isomer": "CN[C@H]1C[C@H](C)[C@H]2C[C@@H](Nc3csnn3)[C@@H](NN)[C@@H]21", "delta_h_relative_to_the_lowest_isomer_listed_ev": 0.036}
{"isomer": "CN[C@H]1C[C@H](C)[C@@H]2C[C@H](Nc3csnn3)[C@H](NN)[C@H]21", "delta_h_relative_to_the_lowest_isomer_listed_ev": 0.154}
{"isomer": "CN[C@H]1C[C@H](C)[C@@H]2C[C@@H](Nc3csnn3)[C@@H](NN)[C@H]21", "delta_h_relative_to_the_lowest_isomer_listed_ev": 0.254}

C9H11NO (±0.009 eV):

{"isomer": "C=C/C=C(\\C#N)C(=O)C(C)C", "delta_h_relative_to_the_lowest_isomer_listed_ev": 0.000}
{"isomer": "C=C/C=C(/C#N)C(=O)C(C)C", "delta_h_relative_to_the_lowest_isomer_listed_ev": 0.116}

C7H14N2O (±0.02 eV):

{"isomer": "CC1CCN(C(N)=O)CC1", "delta_h_relative_to_the_lowest_isomer_listed_ev": 0.000}
{"isomer": "NC[C@H]1CO[C@@H]2NCC[C@H]12", "delta_h_relative_to_the_lowest_isomer_listed_ev": 1.383}
{"isomer": "C1CO[C@H]2CNCN[C@@H]2C1", "delta_h_relative_to_the_lowest_isomer_listed_ev": 1.441}
{"isomer": "C1C[C@H]2NCOC[C@@H]2CN1", "delta_h_relative_to_the_lowest_isomer_listed_ev": 1.469}
{"isomer": "C1C[C@H]2NCC[C@H]2OCN1", "delta_h_relative_to_the_lowest_isomer_listed_ev": 1.667}
{"isomer": "NN1CCO[C@H](C2CC2)C1", "delta_h_relative_to_the_lowest_isomer_listed_ev": 3.210}

C14H20N6O2 (±0.014 eV):

{"isomer": "CN(C)c1cc(/N=N/c2nnno2)c(CO)c(C(C)(C)C)c1", "delta_h_relative_to_the_lowest_isomer_listed_ev": 0.000}
{"isomer": "CN(C)c1cc(/N=N\\c2nnno2)c(CO)c(C(C)(C)C)c1", "delta_h_relative_to_the_lowest_isomer_listed_ev": 0.317}

C6H12N2S (±0.008 eV):

{"isomer": "C1C[C@H]2CSN[C@H]2CN1", "delta_h_relative_to_the_lowest_isomer_listed_ev": 0.000}
{"isomer": "C1C[C@H]2CSN[C@@H]2CN1", "delta_h_relative_to_the_lowest_isomer_listed_ev": 0.083}

C8H8ClN5O4 (±0.012 eV):

{"isomer": "O=C(N[C@H]1CO[C@@](Cl)([N+](=O)[O-])C1)c1cnnnc1", "delta_h_relative_to_the_lowest_isomer_listed_ev": 0.000}
{"isomer": "O=C(N[C@H]1CO[C@](Cl)([N+](=O)[O-])C1)c1cnnnc1", "delta_h_relative_to_the_lowest_isomer_listed_ev": 0.071}

C6H12NO2PS (±0.02 eV):

{"isomer": "CP(C)CC(=S)OCC(N)=O", "delta_h_relative_to_the_lowest_isomer_listed_ev": 0.000}
{"isomer": "CP(C)[C@H]1C(=O)N[C@@H]1[S@](C)=O", "delta_h_relative_to_the_lowest_isomer_listed_ev": 1.203}
{"isomer": "CP(C)CC(=O)/N=C\\[S@](C)=O", "delta_h_relative_to_the_lowest_isomer_listed_ev": 1.537}